Conformers, computed (isolated molecules, atoms numbered as in the SMILES, hydrogens last, from a machine-learned potential, ±0.1 kcal/mol):

C=C(C)NC(=S)Nc1cccs1:

conformer: shape, energy above the lowest (kcal/mol)
1: C1-C2-N4-C5 -27°; C2-N4-C5-S6 169°; N4-C5-N7-C8 179°; C5-N7-C8-C9 -179°, 0.00
2: C1-C2-N4-C5 7°; C2-N4-C5-S6 -1°; N4-C5-N7-C8 -13°; C5-N7-C8-C9 92°, 0.37
3: C1-C2-N4-C5 -138°; C2-N4-C5-S6 0°; N4-C5-N7-C8 -7°; C5-N7-C8-C9 80°, 1.14
4: C1-C2-N4-C5 -13°; C2-N4-C5-S6 144°; N4-C5-N7-C8 -27°; C5-N7-C8-C9 152°, 1.69
5: C1-C2-N4-C5 20°; C2-N4-C5-S6 -147°; N4-C5-N7-C8 29°; C5-N7-C8-C9 34°, 2.00

Cc1ccc(/C=C/OCc2ccc(C)cc2)cc1:

1: C4-C5-C6-C7 155°; C6-C7-O8-C9 -4°; C7-O8-C9-C10 73°; O8-C9-C10-C11 -152°, 0.00
2: C4-C5-C6-C7 155°; C6-C7-O8-C9 -4°; C7-O8-C9-C10 73°; O8-C9-C10-C11 -149°, 0.00
3: C4-C5-C6-C7 20°; C6-C7-O8-C9 0°; C7-O8-C9-C10 72°; O8-C9-C10-C11 35°, 0.27
4: C4-C5-C6-C7 22°; C6-C7-O8-C9 -2°; C7-O8-C9-C10 74°; O8-C9-C10-C11 32°, 0.27
5: C4-C5-C6-C7 -156°; C6-C7-O8-C9 0°; C7-O8-C9-C10 -180°; O8-C9-C10-C11 86°, 0.31

Cc1ccc(/C=C\OCc2ccc(C)cc2)cc1:

1: C4-C5-C6-C7 -172°; C6-C7-O8-C9 159°; C7-O8-C9-C10 -71°; O8-C9-C10-C11 157°, 0.00
2: C4-C5-C6-C7 -2°; C6-C7-O8-C9 -172°; C7-O8-C9-C10 68°; O8-C9-C10-C11 -144°, 0.05
3: C4-C5-C6-C7 -3°; C6-C7-O8-C9 -164°; C7-O8-C9-C10 68°; O8-C9-C10-C11 42°, 0.08
4: C4-C5-C6-C7 -172°; C6-C7-O8-C9 177°; C7-O8-C9-C10 -174°; O8-C9-C10-C11 -146°, 0.75
5: C4-C5-C6-C7 -172°; C6-C7-O8-C9 176°; C7-O8-C9-C10 -174°; O8-C9-C10-C11 -149°, 0.79